Computed bond lengths and angles (isolated molecules, atoms numbered as in the SMILES, hydrogens last)

C[S@](=O)[C@H]1CC[C@@H](S)C1:

bond: length (Å)
- C1-S2: 1.795
- S2=O3: 1.489
- S2-C4: 1.816
- C4-C5: 1.537
- C5-C6: 1.527
- C6-C7: 1.529
- C7-S8: 1.820
- C7-C9: 1.535
- C9-C4: 1.549
- C1-H10: 1.089
- C1-H11: 1.087
- C1-H12: 1.088
- C4-H13: 1.091
- C5-H14: 1.088
- C5-H15: 1.092
- C6-H16: 1.094
- C6-H17: 1.087
- C7-H18: 1.088
- S8-H19: 1.345
- C9-H20: 1.090
- C9-H21: 1.089

angle: value (degrees)
- C1-S2-O3: 106.1
- C1-S2-C4: 97.3
- O3-S2-C4: 107.0
- S2-C4-C5: 113.0
- S2-C4-C9: 109.8
- C5-C4-C9: 106.5
- C4-C5-C6: 104.1
- C5-C6-C7: 103.6
- C6-C7-S8: 113.2
- C6-C7-C9: 103.2
- S8-C7-C9: 113.3
- C7-C9-C4: 105.6

C[S@](=O)[C@@H]1CC[C@H](S)C1:

bond: length (Å)
- C1-S2: 1.794
- S2=O3: 1.489
- S2-C4: 1.812
- C4-C5: 1.539
- C5-C6: 1.525
- C6-C7: 1.529
- C7-S8: 1.822
- C7-C9: 1.538
- C9-C4: 1.546
- C1-H10: 1.087
- C1-H11: 1.087
- C1-H12: 1.089
- C4-H13: 1.092
- C5-H14: 1.092
- C5-H15: 1.088
- C6-H16: 1.094
- C6-H17: 1.087
- C7-H18: 1.088
- S8-H19: 1.345
- C9-H20: 1.088
- C9-H21: 1.090

angle: value (degrees)
- C1-S2-O3: 106.4
- C1-S2-C4: 98.0
- O3-S2-C4: 106.7
- S2-C4-C5: 108.8
- S2-C4-C9: 113.8
- C5-C4-C9: 106.4
- C4-C5-C6: 103.6
- C5-C6-C7: 103.2
- C6-C7-S8: 112.8
- C6-C7-C9: 103.5
- S8-C7-C9: 112.5
- C7-C9-C4: 105.5

C[S@](=O)[C@@H]1CC[C@@H](S)C1:

bond: length (Å)
- C1-S2: 1.796
- S2=O3: 1.486
- S2-C4: 1.815
- C4-C5: 1.546
- C5-C6: 1.529
- C6-C7: 1.525
- C7-S8: 1.824
- C7-C9: 1.530
- C9-C4: 1.538
- C1-H10: 1.089
- C1-H11: 1.088
- C1-H12: 1.087
- C4-H13: 1.090
- C5-H14: 1.090
- C5-H15: 1.088
- C6-H16: 1.089
- C6-H17: 1.092
- C7-H18: 1.087
- S8-H19: 1.338
- C9-H20: 1.089
- C9-H21: 1.093

angle: value (degrees)
- C1-S2-O3: 106.4
- C1-S2-C4: 97.6
- O3-S2-C4: 106.6
- S2-C4-C5: 108.5
- S2-C4-C9: 111.9
- C5-C4-C9: 106.5
- C4-C5-C6: 104.8
- C5-C6-C7: 104.2
- C6-C7-S8: 112.9
- C6-C7-C9: 102.6
- S8-C7-C9: 107.5
- C7-C9-C4: 105.1